# Computed enthalpies of homolysis of c1cnc2c(c1)NCO2 (isolated molecules, 298.15 K, machine-learned potential, ±0.5 kcal/mol)

bond: radicals formed | enthalpy of homolysis (kcal/mol)
- C-H: [c]1cnc2c(c1)NCO2 + hydrogen atom, [H] | 114.2
- C-H: [c]1ccnc2c1NCO2 + hydrogen atom, [H] | 113.5
- C-H: [c]1ccc2c(n1)OCN2 + hydrogen atom, [H] | 109.3
- C-H: [CH]1Nc2cccnc2O1 + hydrogen atom, [H] | 89.5
- N-H: c1cnc2c(c1)[N]CO2 + hydrogen atom, [H] | 76.5